Computed positions (Å), relaxed molecules. Atoms in no particular order

atom	x (Å)	y (Å)	z (Å)
H1	0.256	1.429	-2.485
C2	0.358	1.573	-1.410
H3	-0.614	-2.046	3.537
H4	-2.253	-2.486	3.023
O5	-1.277	-0.649	1.415
F6	0.309	4.310	-1.235
C7	-0.849	-1.675	0.961
C8	-1.204	-2.771	2.985
H9	-0.568	1.990	-1.014
O10	1.463	2.411	-1.108
F11	1.339	3.609	-2.980
C12	0.600	0.243	-0.746
F13	2.463	4.309	-1.281
H14	-1.060	-3.768	3.382
O15	-0.758	-2.831	1.622
H16	-1.019	-2.513	-0.999
C17	1.390	3.638	-1.643
C18	-0.349	-1.853	-0.457
O19	1.485	-0.027	0.009
H20	0.650	-2.282	-0.435
O21	-0.363	-0.613	-1.143

Bonds of each atom but hydrogen, with their lengths:
C2: H1 1.089, H9 1.090, O10 1.419, C12 1.506
O5: C7 1.201
F6: C17 1.337
C7: O5 1.201, O15 1.335, C18 1.514
C8: H3 1.086, H4 1.088, H14 1.083, O15 1.435
O10: C2 1.419, C17 1.341
F11: C17 1.338
C12: C2 1.506, O19 1.194, O21 1.348
F13: C17 1.316
O15: C7 1.335, C8 1.435
C17: F6 1.337, O10 1.341, F11 1.338, F13 1.316
C18: C7 1.514, H16 1.085, H20 1.087, O21 1.417
O19: C12 1.194
O21: C12 1.348, C18 1.417

Double bonds: O5=C7, C12=O19

SMILES: COC(=O)COC(=O)COC(F)(F)F

Atoms in the order of the SMILES: C8, O15, C7, O5, C18, O21, C12, O19, C2, O10, C17, F6, F13, F11


atom	x (Å)	y (Å)	z (Å)
H1	1.506	-2.880	1.795
O2	2.053	-0.001	0.703
H3	0.049	0.917	0.422
H4	-1.858	2.318	1.166
H5	-3.428	1.498	1.655
C6	-0.945	0.020	-1.289
H7	-2.495	-0.728	0.939
C8	-1.823	0.120	1.033
C9	1.266	1.422	-2.161
H10	-1.585	-0.842	-1.481
C11	2.034	-2.389	0.982
H12	1.690	1.489	-1.162
H13	3.087	-2.285	1.220
H14	1.913	-2.998	0.088
O15	-1.647	0.580	2.370
C16	1.442	-1.037	0.730
H17	0.571	2.238	-2.346
O18	0.108	-1.138	0.539
H19	-1.505	0.920	-1.550
C20	-0.587	0.064	0.189
H21	2.070	1.472	-2.891
S22	0.453	-0.166	-2.408
C23	-2.368	1.408	1.456

Bonds of each atom but hydrogen, with their lengths:
O2: C16 1.203
C6: H10 1.091, H19 1.092, C20 1.521, S22 1.800
C8: H7 1.086, O15 1.425, C20 1.498, C23 1.461
C9: H12 1.087, H17 1.088, H21 1.087, S22 1.801
C11: H1 1.087, H13 1.085, H14 1.088, C16 1.497
O15: C8 1.425, C23 1.429
C16: O2 1.203, C11 1.497, O18 1.351
O18: C16 1.351, C20 1.432
C20: H3 1.089, C6 1.521, C8 1.498, O18 1.432
S22: C6 1.800, C9 1.801
C23: H4 1.083, H5 1.082, C8 1.461, O15 1.429

Double bond: O2=C16

SMILES: CSC[C@H](OC(C)=O)[C@@H]1CO1

Atoms in the order of the SMILES: C9, S22, C6, C20, O18, C16, C11, O2, C8, C23, O15


atom	x (Å)	y (Å)	z (Å)
C1	-1.710	0.126	2.637
C2	-2.051	-0.930	1.840
H3	3.721	-1.711	-0.212
C4	-1.516	-0.813	0.530
H5	-2.658	-1.756	2.176
C6	-0.695	1.747	-1.803
H7	1.496	-0.976	0.513
C8	-0.081	0.776	-0.856
C9	1.926	-0.611	-0.410
C10	1.149	0.325	-1.192
H11	-1.671	-1.532	-0.260
S12	-0.743	1.262	1.801
H13	1.585	0.694	-2.113
H14	3.579	-0.656	-1.725
Br15	-2.542	2.229	-1.383
O16	-0.173	2.220	-2.759
H17	-1.972	0.294	3.667
C18	-0.786	0.331	0.355
C19	3.141	-1.017	-0.803

Bonds of each atom but hydrogen, with their lengths:
C1: C2 1.366, S12 1.710, H17 1.076
C2: C1 1.366, C4 1.420, H5 1.079
C4: C2 1.420, H11 1.079, C18 1.368
C6: C8 1.489, Br15 1.955, O16 1.187
C8: C6 1.489, C10 1.352, C18 1.470
C9: H7 1.082, C10 1.446, C19 1.340
C10: C8 1.352, C9 1.446, H13 1.084
S12: C1 1.710, C18 1.720
Br15: C6 1.955
O16: C6 1.187
C18: C4 1.368, C8 1.470, S12 1.720
C19: H3 1.080, C9 1.340, H14 1.083

Double bonds: C6=O16, C8=C10, C9=C19
Aromatic bonds: C1:C2, C1:S12, C2:C4, C4:C18, S12:C18

SMILES: C=C/C=C(/C(=O)Br)c1cccs1

Atoms in the order of the SMILES: C19, C9, C10, C8, C6, O16, Br15, C18, C4, C2, C1, S12


atom	x (Å)	y (Å)	z (Å)
H1	-1.987	-1.226	-0.298
C2	-1.494	-0.630	-1.069
O3	0.172	-0.039	0.499
H4	1.107	0.297	2.906
C5	0.003	-0.648	-0.814
C6	1.495	0.976	2.149
H7	2.522	1.241	2.373
C8	1.429	0.321	0.803
H9	-2.901	2.819	-1.129
H10	0.531	-0.020	-1.527
C11	-2.052	0.719	-1.083
H12	0.089	-2.577	-0.212
H13	1.512	-1.975	-0.783
O14	2.371	0.130	0.074
N15	0.509	-1.973	-0.904
H16	-1.671	-1.116	-2.026
H17	0.867	1.865	2.151
C18	-2.500	1.836	-1.109

Bonds of each atom but hydrogen, with their lengths:
C2: H1 1.092, C5 1.519, C11 1.460, H16 1.088
O3: C5 1.457, C8 1.342
C5: C2 1.519, O3 1.457, H10 1.087, N15 1.421
C6: H4 1.088, H7 1.084, C8 1.498, H17 1.088
C8: O3 1.342, C6 1.498, O14 1.206
C11: C2 1.460, C18 1.204
O14: C8 1.206
N15: C5 1.421, H12 1.010, H13 1.010
C18: H9 1.062, C11 1.204

Double bond: C8=O14
Triple bond: C11#C18

SMILES: C#CC[C@H](N)OC(C)=O

Atoms in the order of the SMILES: C18, C11, C2, C5, N15, O3, C8, C6, O14


atom	x (Å)	y (Å)	z (Å)
H1	-2.725	-3.436	2.133
C2	-0.130	0.490	-2.459
S3	1.184	2.579	-1.810
H4	2.295	1.668	0.549
Br5	-1.764	-3.326	-0.165
C6	1.532	0.980	0.887
C7	-0.399	-0.845	1.749
C8	-1.395	-1.801	2.252
C9	1.559	0.501	2.189
C10	0.464	1.077	-1.369
H11	-1.243	-0.615	-0.207
C12	0.697	2.416	-3.442
H13	2.336	0.829	2.866
C14	-2.019	-2.799	1.626
C15	0.525	0.574	0.006
H16	-0.623	-0.469	-2.412
C17	0.599	-0.404	2.623
H18	0.945	3.180	-4.158
H19	0.623	-0.776	3.638
H20	-0.388	0.960	-4.606
C21	-0.438	-0.333	0.453
H22	-1.640	-1.711	3.306
C23	0.004	1.257	-3.646

Bonds of each atom but hydrogen, with their lengths:
C2: C10 1.373, H16 1.079, C23 1.420
S3: C10 1.723, C12 1.711
Br5: C14 1.884
C6: H4 1.082, C9 1.388, C15 1.398
C7: C8 1.469, C17 1.398, C21 1.394
C8: C7 1.469, C14 1.333, H22 1.086
C9: C6 1.388, H13 1.081, C17 1.389
C10: C2 1.373, S3 1.723, C15 1.465
C12: S3 1.711, H18 1.076, C23 1.366
C14: H1 1.078, Br5 1.884, C8 1.333
C15: C6 1.398, C10 1.465, C21 1.396
C17: C7 1.398, C9 1.389, H19 1.081
C21: C7 1.394, H11 1.078, C15 1.396
C23: C2 1.420, C12 1.366, H20 1.079

Double bond: C8=C14
Aromatic bonds: C2:C10, C2:C23, S3:C10, S3:C12, C6:C9, C6:C15, C7:C17, C7:C21, C9:C17, C12:C23, C15:C21

SMILES: Br/C=C\c1cccc(-c2cccs2)c1

Atoms in the order of the SMILES: Br5, C14, C8, C7, C17, C9, C6, C15, C10, C2, C23, C12, S3, C21


atom	x (Å)	y (Å)	z (Å)
O1	-0.149	0.212	-2.234
H2	-0.499	-0.671	2.354
H3	-0.010	2.967	-0.707
H4	1.974	1.583	-0.295
N5	-0.238	2.338	-1.454
N6	-1.086	-2.764	0.881
C7	1.252	0.772	-0.367
H8	-1.000	2.562	-2.068
O9	0.518	1.619	1.732
C10	0.223	1.065	-1.454
C11	-0.359	-1.567	0.464
C12	0.556	0.670	0.975
O13	-1.489	-2.840	2.030
H14	1.755	-0.153	-0.632
C15	-0.133	-0.591	1.340
O16	-1.228	-3.619	0.017
H17	-0.090	-1.585	-0.581

Bonds of each atom but hydrogen, with their lengths:
O1: C10 1.214
N5: H3 1.003, H8 1.004, C10 1.354
N6: C11 1.461, O13 1.220, O16 1.224
C7: H4 1.088, C10 1.525, C12 1.515, H14 1.086
O9: C12 1.215
C10: O1 1.214, N5 1.354, C7 1.525
C11: N6 1.461, C15 1.331, H17 1.079
C12: C7 1.515, O9 1.215, C15 1.483
O13: N6 1.220
C15: H2 1.081, C11 1.331, C12 1.483
O16: N6 1.224

Double bonds: O1=C10, N6=O13, O9=C12, C11=C15

SMILES: NC(=O)CC(=O)/C=C/[N+](=O)[O-]

Atoms in the order of the SMILES: N5, C10, O1, C7, C12, O9, C15, C11, N6, O13, O16